Calculated conformers (isolated molecules, atoms numbered as in the SMILES, hydrogens last, ±0.4 kJ/mol)

**O[C@@H]([C@H]1CC[C@H](COc2nn[nH]n2)C1)[C@@H]1NCCCO1**

conformer  shape                                                                                                                                            ΔE (kJ/mol)
1          H21-O1-C2-C3 -154°; O1-C2-C3-C4 -57°; C5-C6-C7-O8 -176°; C6-C7-O8-C9 176°; C7-O8-C9-N10 -177°; C2 on C15 axial; hydrogen bond O1-H···O20 2.09 Å  0.0
2          H21-O1-C2-C3 -154°; O1-C2-C3-C4 -58°; C5-C6-C7-O8 58°; C6-C7-O8-C9 77°; C7-O8-C9-N10 5°; C2 on C15 axial; hydrogen bond O1-H···O20 2.08 Å        0.3
3          H21-O1-C2-C3 -156°; O1-C2-C3-C4 -57°; C5-C6-C7-O8 -59°; C6-C7-O8-C9 -178°; C7-O8-C9-N10 -1°; C2 on C15 axial; hydrogen bond O1-H···O20 2.10 Å    3.1
4          H21-O1-C2-C3 -154°; O1-C2-C3-C4 72°; C5-C6-C7-O8 179°; C6-C7-O8-C9 178°; C7-O8-C9-N10 180°; C2 on C15 axial; hydrogen bond O1-H···O20 2.02 Å     10.4
5          H21-O1-C2-C3 -164°; O1-C2-C3-C4 -58°; C5-C6-C7-O8 60°; C6-C7-O8-C9 79°; C7-O8-C9-N10 4°; hydrogen bond O1-H···O20 2.12 Å                         13.1

**ON[C@@H]1N[C@H]2CC[C@@H]12**

conformer  shape                                                              ΔE (kJ/mol)
1          H9-O1-N2-C3 -41°; O1-N2-C3-N4 42°; hydrogen bond O1-H···N4 2.09 Å  0.0
2          H9-O1-N2-C3 49°; O1-N2-C3-N4 -55°; hydrogen bond O1-H···N4 2.19 Å  4.1
3          H9-O1-N2-C3 -125°; O1-N2-C3-N4 -70°                                4.4
4          H9-O1-N2-C3 124°; O1-N2-C3-N4 162°                                 5.4
5          H9-O1-N2-C3 -126°; O1-N2-C3-N4 -165°                               9.8

**CN(c1nn[nH]n1)[C@@]1(S(C)(=O)=O)CCS[C@@H](C=O)[C@@H](O[C@@H]2CS2)C1**

conformer  shape                                                                                                ΔE (kJ/mol)
1          C1-N2-C3-N4 16°; C1-N2-C8-S9 85°; N2-C8-S9-C10 64°; S15-C16-C17-O18 102°; C16-C19-O20-C21 -103°      0.0
2          C1-N2-C3-N4 -22°; C1-N2-C8-S9 -82°; N2-C8-S9-C10 -51°; S15-C16-C17-O18 -126°; C16-C19-O20-C21 -105°  8.7
3          C1-N2-C3-N4 151°; C1-N2-C8-S9 -85°; N2-C8-S9-C10 -63°; S15-C16-C17-O18 -5°; C16-C19-O20-C21 -163°    10.2
4          C1-N2-C3-N4 15°; C1-N2-C8-S9 86°; N2-C8-S9-C10 57°; S15-C16-C17-O18 4°; C16-C19-O20-C21 -143°        13.6
5          C1-N2-C3-N4 155°; C1-N2-C8-S9 -80°; N2-C8-S9-C10 -51°; S15-C16-C17-O18 -104°; C16-C19-O20-C21 -144°  17.5

**CN(c1nn[nH]n1)[C@@]1(S(C)(=O)=O)CCS[C@H](C=O)[C@@H](O[C@@H]2CS2)C1**

conformer  shape                                                                                                ΔE (kJ/mol)
1          C1-N2-C3-N4 -162°; C1-N2-C8-S9 86°; N2-C8-S9-C10 62°; S15-C16-C17-O18 -4°; C16-C19-O20-C21 -150°     0.0
2          C1-N2-C3-N4 -152°; C1-N2-C8-S9 85°; N2-C8-S9-C10 46°; S15-C16-C17-O18 106°; C16-C19-O20-C21 -148°    2.6
3          C1-N2-C3-N4 154°; C1-N2-C8-S9 -79°; N2-C8-S9-C10 -50°; S15-C16-C17-O18 -103°; C16-C19-O20-C21 -159°  5.0
4          C1-N2-C3-N4 15°; C1-N2-C8-S9 85°; N2-C8-S9-C10 60°; S15-C16-C17-O18 120°; C16-C19-O20-C21 -79°       24.6
5          C1-N2-C3-N4 -18°; C1-N2-C8-S9 -85°; N2-C8-S9-C10 -56°; S15-C16-C17-O18 123°; C16-C19-O20-C21 -106°   29.2